Computed tautomers (isolated molecules, 298.15 K, ±0.03 eV):

tautomer A,tautomer B,ΔH (A to B) (eV),ΔG (A to B) (eV)
C=CC(OC(=O)CC(=O)O)S(C)(=O)=O,C=CC(OC(O)=CC(=O)O)S(C)(=O)=O,0.430,0.471
C=CC(OC(=O)CC(=O)O)S(C)(=O)=O,C=CC(OC(=O)C=C(O)O)S(C)(=O)=O,0.353,0.396